Tautomeric equilibria (calculated, isolated molecules, 298.15 K, from a machine-learned potential, ±0.7 kcal/mol):

| tautomer A | tautomer B | ΔH (A to B) (kcal/mol) | ΔG (A to B) (kcal/mol) |
| --- | --- | --- | --- |
| CN(C)c1nc2ccc(C(N)=O)cc2[nH]1 | CN(C)c1nc2cc(C(N)=O)ccc2[nH]1 | 0.6 | 0.6 |
| CN(C)c1nc2ccc(C(N)=O)cc2[nH]1 | CN(C)c1nc2ccc(C(=N)O)cc2[nH]1 | 11.6 | 11.9 |
| CN(C)c1nc2ccc(C(N)=O)cc2[nH]1 | CN(C)C1=NC2=CC(C(=N)O)C=CC2=N1 | 38.3 | 37.9 |
| CN(C)c1nc2ccc(C(N)=O)cc2[nH]1 | CN(C)c1nc2cc(C(=N)O)ccc2[nH]1 | 12.2 | 12.5 |
| CC(C)c1ccnc(S)c1 | CC(C)c1cc[nH]c(=S)c1 | 0.9 | 1.3 |
| CN(C)C1=NNCC1 | CN(C)C1=CCNN1 | 14.4 | 14.5 |